Computed isomers (isolated molecules, 298.15 K)

**C12H15N5O4S (±0.9 kcal/mol)**

| isomer | enthalpy above the lowest of these (kcal/mol) |
| --- | --- |
| Nc1oc(NS(=O)(=O)c2ccncn2)nc1[C@@H](O)C1CCC1 | 0.0 |
| CC(=O)N[C@@H]1C[C@@](O)(/N=N/c2cnoc2)[C@]2(C=O)NCS[C@@H]12 | 30.3 |
| CO[C@@H]1CCCc2nonc2[C@H]1S(=O)(=O)Nc1cccnn1 | 42.8 |

**C6H9NOS (±0.4 kcal/mol)**

| isomer | enthalpy above the lowest of these (kcal/mol) |
| --- | --- |
| NCc1cscc1CO | 0.0 |
| CN(C)c1cscc1O | 10.4 |
| COc1cscc1CN | 11.0 |

**C9H14O (±0.2 kcal/mol)**

| isomer | enthalpy above the lowest of these (kcal/mol) |
| --- | --- |
| C=CCOC/C=C/C(=C)C | 0.0 |
| C=CCOC/C=C\C(=C)C | 3.8 |

**C16H14O2 (±0.8 kcal/mol)**

| isomer | enthalpy above the lowest of these (kcal/mol) |
| --- | --- |
| C=Cc1cc(Cc2ccccc2)cc(C(=O)O)c1 | 0.0 |
| CC(=O)c1cccc(C(=O)Cc2ccccc2)c1 | 3.5 |
| O=C(CCC(=O)c1ccccc1)c1ccccc1 | 4.6 |
| CC(=O)Oc1cccc(/C=C/c2ccccc2)c1 | 8.1 |
| O=C(/C=C/c1ccccc1)OCc1ccccc1 | 10.8 |
| COc1ccc(-c2cccc(/C=C/C=O)c2)cc1 | 27.7 |

**C9H13FO (±0.2 kcal/mol)**

| isomer | enthalpy above the lowest of these (kcal/mol) |
| --- | --- |
| CC(=O)C[C@@H]1CCC=C[C@@H]1F | 0.0 |
| CC(=O)C[C@@H]1CCC=C[C@H]1F | 0.1 |

**C8H9NO (±0.2 kcal/mol)**

| isomer | enthalpy above the lowest of these (kcal/mol) |
| --- | --- |
| CC#C/C=C/C=N/C(C)=O | 0.0 |
| CC#C/C=C\C=N\C(C)=O | 0.3 |
| CC#C/C=C/C=N\C(C)=O | 1.8 |
| CC#C/C=C\C=N/C(C)=O | 2.1 |

**C10H19NO2S (±0.2 kcal/mol)**

| isomer | enthalpy above the lowest of these (kcal/mol) |
| --- | --- |
| CC(C)[C@@H]1C[C@@]2(S(N)(=O)=O)C[C@H]2[C@@H]1C | 0.0 |
| CC(C)[C@@H]1C[C@]2(S(N)(=O)=O)C[C@@H]2[C@H]1C | 3.3 |

**C13H18O3Si (±0.3 kcal/mol)**

| isomer | enthalpy above the lowest of these (kcal/mol) |
| --- | --- |
| C[Si](C)(C)/C(O)=C/C(=O)COc1ccccc1 | 0.0 |
| C[Si](C)(C)/C(O)=C\C(=O)COc1ccccc1 | 7.8 |